Proton affinities, calculated (gas phase, 298.15 K, machine-learned potential, ±1.8 kJ/mol):

**CSC1C=COC1**

ion formed	atom	proton affinity (kJ/mol)
C[SH+]C1C=COC1	S	844.2
CSC1C=C[OH+]C1	O	777.5

**CN(C)CC=CF**

ion formed	atom	proton affinity (kJ/mol)
C[NH+](C)CC=CF	N	956.5